Enthalpies of isomers, computed (gas phase, 298.15 K, ±0.9 kJ/mol)

**C6H10BrN**

| isomer | enthalpy above the lowest of these (kJ/mol) |
| --- | --- |
| NC[C@H]1C[C@@H]1/C=C\Br | 0.0 |
| NC[C@H]1C[C@@H]1/C=C/Br | 8.4 |
| NC[C@H]1C[C@H]1/C=C\Br | 3.9 |
| NC[C@H]1C[C@H]1/C=C/Br | 6.3 |

**C5H10BN3O2**

| isomer | enthalpy above the lowest of these (kJ/mol) |
| --- | --- |
| C[C@H]1NC[C@@](C#N)(B(O)O)N1 | 3.0 |
| C[C@H]1NC[C@](C#N)(B(O)O)N1 | 0.0 |

**C8H15NO2**

| isomer | enthalpy above the lowest of these (kJ/mol) |
| --- | --- |
| C[C@]1(C(=O)O)CCCC[C@@H]1N | 8.1 |
| C[C@]1(C(=O)O)CCCC[C@H]1N | 0.0 |

**C8H15NO2**

| isomer | enthalpy above the lowest of these (kJ/mol) |
| --- | --- |
| CC(=O)OC/N=C\C(C)(C)C | 27.1 |
| CC(=O)OC/N=C/C(C)(C)C | 0.0 |

**C6H10F3NO2S**

| isomer | enthalpy above the lowest of these (kJ/mol) |
| --- | --- |
| CN(/C=C/[S@](C)=O)COC(F)(F)F | 0.0 |
| CN(/C=C\[S@](C)=O)COC(F)(F)F | 21.3 |

**C8H14O2**

| isomer | enthalpy above the lowest of these (kJ/mol) |
| --- | --- |
| CC(=O)[C@H]1CCC[C@@H](C)O1 | 0.0 |
| CC(=O)[C@H]1CCC[C@H](C)O1 | 5.9 |

**C10H17F3N2O3S**

| isomer | enthalpy above the lowest of these (kJ/mol) |
| --- | --- |
| NS(=O)(=O)[C@H]1CC[C@H]2COCCC[C@@]2(C(F)(F)F)N1 | 0.0 |
| NS(=O)(=O)[C@H]1CC[C@@H]2COCCC[C@]2(C(F)(F)F)N1 | 9.2 |
| NS(=O)(=O)[C@H]1CC[C@@H]2COCCC[C@@]2(C(F)(F)F)N1 | 10.1 |
| NS(=O)(=O)[C@H]1CC[C@H]2COCCC[C@]2(C(F)(F)F)N1 | 24.5 |

**C4H8N2O2**

| isomer | enthalpy above the lowest of these (kJ/mol) |
| --- | --- |
| CC(=O)N[C@H]1O[C@@H]1N | 0.0 |
| CC(=O)N[C@H]1O[C@H]1N | 2.6 |